Computed conformers (gas phase, atoms numbered as in the SMILES, hydrogens last, ±0.004 eV):

C1C[C@H]2NCC[C@H]3NCNC[C@]23C1

conformer,shape,ΔE (eV)
1,C2 on C3 equatorial; N8 on C7 equatorial; C11 on C12 equatorial; C13 on C12 axial; C6 on C7 equatorial; C13 on C12 axial; C3 on C12 equatorial,0.000
2,differs in other angles,0.218
3,differs in other angles,0.261

C1C[C@H]2NCC[C@H]3NCNC[C@@]23C1

conformer,shape,ΔE (eV)
1,C2 on C3 equatorial; N8 on C7 equatorial; C11 on C12 axial; C13 on C12 equatorial; C6 on C7 axial; C13 on C12 axial; C3 on C12 equatorial,0.000
2,differs in other angles,0.191
3,differs in other angles,0.237

C1C[C@H]2NCC[C@@H]3NCNC[C@]23C1

conformer,shape,ΔE (eV)
1,C2 on C3 axial; N8 on C7 equatorial; C11 on C12 axial; C13 on C12 equatorial; C6 on C7 axial; C13 on C12 axial; C3 on C12 equatorial,0.000
2,differs in other angles,0.145
3,differs in other angles,0.228
4,differs in other angles,0.312

C1C[C@H]2NCC[C@@H]3NCNC[C@@]23C1

conformer,shape,ΔE (eV)
1,differs in other angles,0.000
2,differs in other angles,0.050
3,differs in other angles,0.139
4,differs in other angles,0.188
5,differs in other angles,0.229

C1C[C@H]2NCC[C@@H]3NCOCC[C@@]23C1

conformer,shape,ΔE (eV)
1,differs in other angles,0.000
2,differs in other angles,0.105
3,differs in other angles,0.138

C1C[C@H]2NCCO[C@H]3OCN[C@]32C1

conformer,shape,ΔE (eV)
1,hydrogen bond N11-H···N4 2.26 Å,0.000
2,differs in other angles,0.192